# Computed conformers (gas phase, atoms numbered as in the SMILES, hydrogens last, machine-learned potential, ±0.4 kJ/mol)

## C#CC[C@@H](C=C)SC#N

| conformer | shape | energy above the lowest (kJ/mol) |
| --- | --- | --- |
| 1 | C2-C3-C4-C5 -62°; C3-C4-C5-C6 -132°; C3-C4-S7-C8 167° | 0.00 |
| 2 | C2-C3-C4-C5 173°; C3-C4-C5-C6 14°; C3-C4-S7-C8 -65° | 0.46 |
| 3 | C2-C3-C4-C5 175°; C3-C4-C5-C6 -120°; C3-C4-S7-C8 -62° | 0.59 |
| 4 | C2-C3-C4-C5 64°; C3-C4-C5-C6 -121°; C3-C4-S7-C8 -62° | 0.93 |
| 5 | C2-C3-C4-C5 66°; C3-C4-C5-C6 11°; C3-C4-S7-C8 -64° | 1.33 |

## CC(=O)C1(OC(=O)c2cncc3c2C[C@@H]3Cl)CCC1

| conformer | shape | energy above the lowest (kJ/mol) |
| --- | --- | --- |
| 1 | C1-C2-C4-O5 28°; C2-C4-O5-C6 68°; C4-O5-C6-O7 -4°; O5-C6-C8-C9 -179° | 0.00 |
| 2 | C1-C2-C4-O5 28°; C2-C4-O5-C6 68°; C4-O5-C6-O7 -4°; O5-C6-C8-C9 -1° | 0.01 |
| 3 | C1-C2-C4-O5 -27°; C2-C4-O5-C6 -68°; C4-O5-C6-O7 4°; O5-C6-C8-C9 -3° | 0.15 |
| 4 | C1-C2-C4-O5 24°; C2-C4-O5-C6 66°; C4-O5-C6-O7 -5°; O5-C6-C8-C9 -180° | 4.97 |

## Cc1cccc(OCCOC(=O)O)c1NN

| conformer | shape | energy above the lowest (kJ/mol) |
| --- | --- | --- |
| 1 | C5-C6-O7-C8 69°; C6-O7-C8-C9 132°; O7-C8-C9-O10 -60°; C8-C9-O10-C11 178°; C9-O10-C11-O12 8° | 0.00 |
| 2 | C5-C6-O7-C8 -104°; C6-O7-C8-C9 -145°; O7-C8-C9-O10 63°; C8-C9-O10-C11 -154°; C9-O10-C11-O12 -17° | 14.82 |
| 3 | C5-C6-O7-C8 54°; C6-O7-C8-C9 55°; O7-C8-C9-O10 57°; C8-C9-O10-C11 174°; C9-O10-C11-O12 -4° | 21.36 |
| 4 | C5-C6-O7-C8 0°; C6-O7-C8-C9 -81°; O7-C8-C9-O10 174°; C8-C9-O10-C11 82°; C9-O10-C11-O12 0° | 27.91 |
| 5 | C5-C6-O7-C8 -13°; C6-O7-C8-C9 -73°; O7-C8-C9-O10 -67°; C8-C9-O10-C11 177°; C9-O10-C11-O12 1° | 28.79 |

## Nc1ccc(/C=C/[C@@H](O)F)cc1

| conformer | shape | energy above the lowest (kJ/mol) |
| --- | --- | --- |
| 1 | H13-N1-C2-C3 -157°; C4-C5-C6-C7 -2°; C6-C7-C8-O9 -121°; C7-C8-O9-H20 46° | 0.00 |
| 2 | H13-N1-C2-C3 -158°; C4-C5-C6-C7 9°; C6-C7-C8-O9 20°; C7-C8-O9-H20 48° | 0.26 |
| 3 | H13-N1-C2-C3 -26°; C4-C5-C6-C7 4°; C6-C7-C8-O9 129°; C7-C8-O9-H20 -179° | 1.72 |
| 4 | H13-N1-C2-C3 157°; C4-C5-C6-C7 3°; C6-C7-C8-O9 11°; C7-C8-O9-H20 -171° | 3.00 |